## Computed proton affinities (isolated molecules, 298.15 K, ±0.5 kcal/mol)

### CCCCOS(=O)(=O)O

ion formed: atom, proton affinity (kcal/mol)
- CCCCOS(=O)(O)=[OH+]: O, 182.8
- CCCC[OH+]S(=O)(=O)O: O, 170.9
- CCCCOS(=O)(=O)[OH2+]: O, 167.4

### CN=C(CC(C)=O)c1ccco1

- C[NH+]=C(CC(C)=O)c1ccco1: N, 238.1

### CNc1nnsn1

- CNc1nsn[nH+]1: N, 205.8
- CNc1nns[nH+]1: N, 200.2
- CNc1n[nH+]sn1: N, 198.5
- C[NH2+]c1nnsn1: N, 197.0

### CC(C#N)c1ccc([N+](=O)[O-])cc1

- CC(C#[NH+])c1ccc([N+](=O)[O-])cc1: N, 186.8

### O=CCOC(=O)CCl

- O=CCOC(=[OH+])CCl: O, 194.4
- O=CC[OH+]C(=O)CCl: O, 178.2

### c1nc2c(o1)CCCC2

- c1[nH+]c2c(o1)CCCC2: N, 219.4